**Enthalpies of isomers (calculated, gas phase, 298.15 K)**

C13H22O3 (±0.7 kcal/mol):

isomer	ΔH relative to the lowest isomer listed (kcal/mol)
COC(=O)[C@]1(CO)CC[C@H]2CCCCC[C@@H]21	0.0
CO[C@]12C[C@H](C(C)=O)CO[C@@H]1CCC[C@H]2C	15.4
OC[C@H]1CC[C@H]2CO[C@@H](CO)[C@@H]3CCC[C@]123	15.7
C=C[C@H]1CC[C@H]2CC[C@H](CCO)OCO[C@H]21	35.6
C1CC[C@H]2OOC[C@@]23CCCOCC[C@H]3C1	86.9

C3H6N2O3 (±0.18 kcal/mol):

isomer	ΔH relative to the lowest isomer listed (kcal/mol)
CO[N@]1C[C@H]1[N+](=O)[O-]	0.0
CO[N@]1C[C@@H]1[N+](=O)[O-]	2.5

C6H7BN2O2 (±0.5 kcal/mol):

isomer	ΔH relative to the lowest isomer listed (kcal/mol)
C=Cc1nccc(B(O)O)n1	0.0
C=Cc1ccnc(B(O)O)n1	1.2
C#CCc1cnc(B(O)O)[nH]1	22.1
C=Cc1cnncc1B(O)O	30.6

C11H12 (±0.2 kcal/mol):

isomer	ΔH relative to the lowest isomer listed (kcal/mol)
C1=C[C@H]2C(=C1)C=C[C@@H]2C1CC1	0.0
C1=C[C@H]2C(=C1)C=C[C@H]2C1CC1	0.2

C9H19BN2O2 (±0.2 kcal/mol):

isomer	ΔH relative to the lowest isomer listed (kcal/mol)
C=C(NN)[C@H]1C[C@@H]1C(C)(C)CB(O)O	0.0
C=C(NN)[C@H]1C[C@H]1C(C)(C)CB(O)O	1.3

C9H9NO3 (±0.2 kcal/mol):

isomer	ΔH relative to the lowest isomer listed (kcal/mol)
CO/C=C/c1ccc([N+](=O)[O-])cc1	0.0
CO/C=C\c1ccc([N+](=O)[O-])cc1	0.4

C10H16O3S (±0.2 kcal/mol):

isomer	ΔH relative to the lowest isomer listed (kcal/mol)
C=CC/C=C/CO[C@H](C=C)S(C)(=O)=O	0.0
C=CC/C=C\CO[C@H](C=C)S(C)(=O)=O	0.8

C5H12N2O2 (±0.4 kcal/mol):

isomer	ΔH relative to the lowest isomer listed (kcal/mol)
CC[C@H](NCN)C(=O)O	0.0
CC(=O)OC[C@H](N)CN	2.7
COC[C@H](CN)C(N)=O	6.9